## Conformers, computed (gas phase, atoms numbered as in the SMILES, hydrogens last, ±0.1 kcal/mol)

### N[C@@]12SCCC[C@]1(C(F)(F)F)CO[C@H]2C=O

conformer: shape | relative energy (kcal/mol)
1: H17-N1-C2-S3 -64°; C6-C7-C8-F9 70°; O13-C14-C15-O16 -171°; N1 on C2 equatorial; C14 on C2 axial; C8 on C7 axial; C12 on C7 equatorial | 0.00
2: H17-N1-C2-S3 56°; C6-C7-C8-F9 55°; O13-C14-C15-O16 -179°; N1 on C2 axial; C14 on C2 equatorial; C8 on C7 equatorial; C12 on C7 axial | 0.18
3: H17-N1-C2-S3 177°; C6-C7-C8-F9 50°; O13-C14-C15-O16 -176° | 0.98
4: H17-N1-C2-S3 -62°; C6-C7-C8-F9 -50°; O13-C14-C15-O16 1°; N1 on C2 equatorial; C14 on C2 axial; C8 on C7 axial; C12 on C7 equatorial | 2.52
5: H17-N1-C2-S3 59°; C6-C7-C8-F9 -167°; O13-C14-C15-O16 -160° | 3.13

### N[C@@]12SSC[C@@H]1NC[C@@H]2CCO

1: H13-N1-C2-S3 61°; C8-C9-C10-C11 170°; C9-C10-C11-O12 75°; C10-C11-O12-H26 170°; hydrogen bond N1-H···O12 2.02 Å | 0.00
2: H13-N1-C2-S3 -49°; C8-C9-C10-C11 -167°; C9-C10-C11-O12 -52°; C10-C11-O12-H26 82°; hydrogen bond O12-H···N1 2.06 Å | 0.42
3: H13-N1-C2-S3 62°; C8-C9-C10-C11 67°; C9-C10-C11-O12 174°; C10-C11-O12-H26 63° | 0.54
4: H13-N1-C2-S3 73°; C8-C9-C10-C11 64°; C9-C10-C11-O12 64°; C10-C11-O12-H26 -71° | 1.69
5: H13-N1-C2-S3 71°; C8-C9-C10-C11 65°; C9-C10-C11-O12 176°; C10-C11-O12-H26 178° | 1.78

### N[C@@]12SSC[C@H]1NC[C@@H]2CCO

1: H13-N1-C2-S3 80°; C8-C9-C10-C11 66°; C9-C10-C11-O12 60°; C10-C11-O12-H26 178° | 0.00
2: H13-N1-C2-S3 79°; C8-C9-C10-C11 68°; C9-C10-C11-O12 -176°; C10-C11-O12-H26 -60° | 0.97
3: H13-N1-C2-S3 77°; C8-C9-C10-C11 150°; C9-C10-C11-O12 54°; C10-C11-O12-H26 75° | 1.00
4: H13-N1-C2-S3 79°; C8-C9-C10-C11 68°; C9-C10-C11-O12 -179°; C10-C11-O12-H26 179° | 1.03
5: H13-N1-C2-S3 78°; C8-C9-C10-C11 -55°; C9-C10-C11-O12 173°; C10-C11-O12-H26 69° | 2.89

### N[C@@H]1[C@H](Br)[C@@H](CSc2cnnc3ncccc23)[C@@H]1S(N)(=O)=O

1: H23-N1-C2-C3 -70°; C3-C5-C6-S7 174°; C5-C6-S7-C8 61°; C6-S7-C8-C9 42°; C5-C18-S19-N20 -152° | 0.00
2: H23-N1-C2-C3 48°; C3-C5-C6-S7 -77°; C5-C6-S7-C8 75°; C6-S7-C8-C9 36°; C5-C18-S19-N20 -159° | 1.00
3: H23-N1-C2-C3 -71°; C3-C5-C6-S7 -71°; C5-C6-S7-C8 -56°; C6-S7-C8-C9 118°; C5-C18-S19-N20 -159° | 1.54
4: H23-N1-C2-C3 168°; C3-C5-C6-S7 57°; C5-C6-S7-C8 82°; C6-S7-C8-C9 44°; C5-C18-S19-N20 122°; hydrogen bond N1-H···O21 2.23 Å | 1.66
5: H23-N1-C2-C3 155°; C3-C5-C6-S7 49°; C5-C6-S7-C8 81°; C6-S7-C8-C9 10°; C5-C18-S19-N20 146°; hydrogen bond N1-H···O22 2.25 Å; hydrogen bond N20-H···N10 2.26 Å | 1.82

### N[C@@H]1[C@H](Br)[C@@H](CSc2cnnc3ncccc23)[C@H]1S(N)(=O)=O

1: H23-N1-C2-C3 39°; C3-C5-C6-S7 -69°; C5-C6-S7-C8 -61°; C6-S7-C8-C9 -60°; C5-C18-S19-N20 179° | 0.00
2: H23-N1-C2-C3 41°; C3-C5-C6-S7 -70°; C5-C6-S7-C8 -63°; C6-S7-C8-C9 107°; C5-C18-S19-N20 -173° | 0.50
3: H23-N1-C2-C3 -63°; C3-C5-C6-S7 -157°; C5-C6-S7-C8 -66°; C6-S7-C8-C9 88°; C5-C18-S19-N20 171° | 1.08
4: H23-N1-C2-C3 178°; C3-C5-C6-S7 -72°; C5-C6-S7-C8 -68°; C6-S7-C8-C9 -70°; C5-C18-S19-N20 -65° | 1.35
5: H23-N1-C2-C3 178°; C3-C5-C6-S7 -70°; C5-C6-S7-C8 -63°; C6-S7-C8-C9 107°; C5-C18-S19-N20 -66° | 1.73

### N[C@@H]1[C@H](Br)[C@H](CSc2cnnc3ncccc23)[C@@H]1S(N)(=O)=O

1: H23-N1-C2-C3 -81°; C3-C5-C6-S7 72°; C5-C6-S7-C8 70°; C6-S7-C8-C9 -110°; C5-C18-S19-N20 -170°; hydrogen bond N20-H···N1 2.26 Å | 0.00
2: H23-N1-C2-C3 36°; C3-C5-C6-S7 71°; C5-C6-S7-C8 73°; C6-S7-C8-C9 10°; C5-C18-S19-N20 -174° | 0.01
3: H23-N1-C2-C3 -82°; C3-C5-C6-S7 69°; C5-C6-S7-C8 62°; C6-S7-C8-C9 65°; C5-C18-S19-N20 -174° | 1.34
4: H23-N1-C2-C3 176°; C3-C5-C6-S7 72°; C5-C6-S7-C8 73°; C6-S7-C8-C9 9°; C5-C18-S19-N20 -52°; hydrogen bond N20-H···N1 2.24 Å | 2.51